**Calculated geometry and vibrations of O[C@@H](c1nnon1)[C@@H]1CC[C@@H]2NC[C@H]3CCO[C@H]3[C@H]2C1, C13H20N4O3 (gas phase, Å, at the energy minimum)**

40
O[C@@H](c1nnon1)[C@@H]1CC[C@@H]2NC[C@H]3CCO[C@H]3[C@H]2C1 C13H20N4O3
C 0.306 -0.321 -0.370
H 0.958 -3.185 -0.875
O -0.294 -0.748 -2.668
C 0.074 -3.097 -2.883
C 1.433 1.896 1.554
H -1.873 2.008 0.506
H 1.471 1.345 -1.085
C 0.479 1.165 -0.670
H -1.959 -2.482 -1.381
C -0.411 -1.824 -3.601
H -1.252 2.293 2.115
O 1.055 4.336 4.119
C -1.060 -0.604 0.246
O 2.668 2.237 0.957
H 1.539 0.862 1.879
N 1.405 3.999 2.852
C -1.249 0.217 1.509
C -1.093 1.706 1.209
C -1.153 -2.803 -0.703
N 0.632 3.189 4.779
N 0.720 2.225 3.981
H -1.457 -1.883 -3.901
H -1.826 -0.299 -0.486
H -0.615 -3.931 -3.014
H 2.649 3.174 0.742
H 1.596 -1.093 -1.902
H -0.247 1.452 -1.433
H -2.241 0.030 1.929
H 0.191 -1.609 -4.486
C 0.543 -1.181 -1.598
H -1.992 -2.219 1.057
N -1.148 -2.031 0.532
H -0.525 -0.110 2.259
H 1.048 -3.404 -3.261
H 1.053 -0.642 0.365
C 1.200 2.720 2.783
H 0.252 3.087 0.266
C 0.261 2.034 0.570
H -1.320 -3.854 -0.467
C 0.182 -2.653 -1.425

Vibrational wavenumbers, cm⁻¹: 28, 33, 43, 58, 75, 110, 126, 168, 196, 207, 259, 273, 296, 308, 327, 343, 368, 397, 404, 448, 474, 479, 526, 552, 615, 666, 702, 704, 718, 730, 767, 783, 802, 815, 841, 874, 880, 911, 922, 936, 946, 950, 982, 987, 1015, 1030, 1049, 1050, 1056, 1077, 1084, 1092, 1103, 1114, 1135, 1152, 1155, 1164, 1182, 1189, 1220, 1226, 1227, 1235, 1244, 1267, 1279, 1291, 1300, 1322, 1327, 1335, 1346, 1354, 1358, 1368, 1375, 1381, 1388, 1393, 1404, 1406, 1423, 1425, 1436, 1468, 1484, 1495, 1501, 1502, 1504, 1509, 1536, 1588, 2926, 2945, 2960, 3008, 3018, 3030, 3036, 3036, 3053, 3063, 3072, 3074, 3081, 3084, 3089, 3100, 3108, 3115, 3518, 3809
Zero-point energy: 9.281 eV
Entropy at 298.15 K (vibrations below 60 cm^-1 counted as 60): 553.2 J/(mol K)
Rotational constants (GHz): 0.946, 0.169, 0.156